**Calculated vibrations (isolated molecules, harmonic)**

CC(=O)OCC(=O)c1cccc(C(C)(C)C)c1, C14H18O3

Harmonic vibrations (cm^-1): 23, 33, 48, 58, 88, 104, 123, 129, 160, 212, 232, 253, 276, 309, 320, 329, 334, 349, 357, 387, 415, 444, 461, 500, 526, 539, 596, 626, 650, 684, 711, 749, 806, 828, 860, 878, 932, 943, 948, 957, 963, 1000, 1007, 1016, 1035, 1044, 1054, 1055, 1070, 1116, 1133, 1141, 1196, 1241, 1246, 1247, 1278, 1309, 1317, 1321, 1352, 1396, 1401, 1404, 1411, 1431, 1465, 1470, 1482, 1488, 1488, 1490, 1494, 1508, 1514, 1522, 1529, 1631, 1650, 1758, 1813, 3030, 3030, 3035, 3066, 3069, 3106, 3106, 3112, 3113, 3115, 3116, 3129, 3145, 3180, 3181, 3193, 3207, 3221
Zero-point energy: 770.5 kJ/mol
Entropy at 298.15 K (vibrations below 60 cm^-1 counted as 60): 559.6 J/(mol K)
Rotational constants (GHz): 1.105, 0.203, 0.186

CS(=O)(=O)[C@@H](N)c1cc(C(F)F)n[nH]1, C6H9F2N3O2S

Harmonic vibrations (cm^-1): 25, 42, 74, 108, 111, 142, 181, 197, 236, 246, 306, 320, 337, 358, 410, 431, 469, 507, 532, 594, 612, 672, 713, 742, 750, 807, 822, 839, 875, 965, 974, 1005, 1037, 1089, 1114, 1126, 1152, 1180, 1197, 1210, 1274, 1316, 1351, 1364, 1372, 1379, 1403, 1458, 1459, 1462, 1496, 1530, 1615, 1663, 3041, 3063, 3128, 3168, 3176, 3284, 3513, 3608, 3619
Zero-point energy: 444.1 kJ/mol
Entropy at 298.15 K (vibrations below 60 cm^-1 counted as 60): 490.5 J/(mol K)
Rotational constants (GHz): 1.512, 0.298, 0.284

CO[C@@H]1CCN[C@@H]1S(=O)(=O)c1c[nH]cc1[Si](C)(C)C, C12H22N2O3SSi

Harmonic vibrations (cm^-1): 29, 44, 52, 74, 94, 105, 106, 111, 130, 147, 150, 165, 183, 193, 196, 203, 210, 215, 232, 241, 264, 281, 310, 319, 357, 401, 432, 478, 499, 529, 545, 601, 636, 639, 647, 653, 683, 696, 700, 708, 756, 768, 770, 790, 836, 838, 866, 868, 869, 876, 913, 916, 955, 1017, 1021, 1040, 1084, 1089, 1129, 1145, 1160, 1177, 1178, 1185, 1224, 1225, 1240, 1256, 1272, 1280, 1284, 1285, 1290, 1299, 1300, 1340, 1353, 1357, 1378, 1402, 1455, 1461, 1463, 1464, 1466, 1469, 1476, 1481, 1485, 1494, 1501, 1518, 1526, 1538, 1552, 2993, 3000, 3024, 3026, 3027, 3044, 3064, 3078, 3086, 3095, 3103, 3104, 3106, 3109, 3125, 3134, 3136, 3137, 3259, 3286, 3546, 3675
Zero-point energy: 890.0 kJ/mol
Entropy at 298.15 K (vibrations below 60 cm^-1 counted as 60): 640.8 J/(mol K)
Rotational constants (GHz): 0.520, 0.244, 0.205

CO[C@@H]1CCN[C@H]1S(=O)(=O)c1c[nH]cc1[Si](C)(C)C, C12H22N2O3SSi

Harmonic vibrations (cm^-1): 30, 38, 50, 65, 71, 103, 109, 115, 148, 166, 169, 171, 183, 190, 191, 197, 204, 215, 244, 259, 268, 286, 320, 338, 384, 397, 404, 445, 489, 545, 560, 585, 616, 645, 648, 650, 674, 684, 702, 709, 770, 771, 778, 795, 835, 840, 865, 868, 870, 889, 915, 929, 962, 995, 1004, 1020, 1083, 1089, 1131, 1136, 1160, 1167, 1176, 1186, 1205, 1218, 1224, 1250, 1266, 1280, 1284, 1286, 1291, 1292, 1321, 1341, 1350, 1353, 1376, 1409, 1456, 1457, 1464, 1464, 1466, 1468, 1475, 1483, 1486, 1491, 1499, 1512, 1524, 1529, 1547, 3013, 3024, 3026, 3027, 3027, 3028, 3076, 3077, 3088, 3102, 3104, 3106, 3108, 3109, 3127, 3130, 3140, 3146, 3259, 3273, 3543, 3672
Zero-point energy: 889.9 kJ/mol
Entropy at 298.15 K (vibrations below 60 cm^-1 counted as 60): 640.5 J/(mol K)
Rotational constants (GHz): 0.487, 0.248, 0.200

CC(C)NCS/C=C\Sc1ncc2nnoc2c1S, C11H14N4OS3

Harmonic vibrations (cm^-1): 10, 12, 27, 34, 51, 73, 94, 130, 144, 149, 163, 164, 224, 238, 247, 251, 266, 308, 335, 345, 362, 379, 391, 436, 465, 477, 512, 526, 534, 587, 624, 637, 645, 669, 708, 722, 742, 753, 782, 800, 848, 878, 923, 931, 936, 940, 951, 970, 997, 1003, 1014, 1116, 1157, 1167, 1179, 1185, 1215, 1254, 1275, 1297, 1303, 1313, 1320, 1373, 1387, 1400, 1411, 1419, 1446, 1471, 1488, 1494, 1503, 1506, 1518, 1530, 1596, 1615, 1635, 2678, 2974, 3032, 3038, 3074, 3106, 3116, 3118, 3124, 3135, 3149, 3202, 3208, 3522
Zero-point energy: 642.7 kJ/mol
Entropy at 298.15 K (vibrations below 60 cm^-1 counted as 60): 613.6 J/(mol K)
Rotational constants (GHz): 0.563, 0.133, 0.127